Effects of one substituent, computed (gas phase, 298.15 K, ±0.5 kcal/mol):

**Bond dissociation enthalpy**

{"substituent": "dihydroxyboryl", "molecule": "OB(O)C1CC=CCC1", "product": "OB(O)C1C[C]=CCC1 + [H]", "bond_dissociation_enthalpy_kcal_per_mol": 108.9}
{"substituent": "4-aminophenyl", "molecule": "Nc1ccc(C2CC=CCC2)cc1", "product": "Nc1ccc(C2C[C]=CCC2)cc1 + [H]", "bond_dissociation_enthalpy_kcal_per_mol": 109.1}
{"substituent": "silyl", "molecule": "[SiH3]C1CC=CCC1", "product": "[SiH3]C1C[C]=CCC1 + [H]", "bond_dissociation_enthalpy_kcal_per_mol": 109.1}
{"substituent": "4-methoxyphenyl", "molecule": "COc1ccc(C2CC=CCC2)cc1", "product": "COc1ccc(C2C[C]=CCC2)cc1 + [H]", "bond_dissociation_enthalpy_kcal_per_mol": 109.1}
{"substituent": "isopropenyl", "molecule": "C=C(C)C1CC=CCC1", "product": "C=C(C)C1C[C]=CCC1 + [H]", "bond_dissociation_enthalpy_kcal_per_mol": 109.1}
{"substituent": "4-methylphenyl", "molecule": "Cc1ccc(C2CC=CCC2)cc1", "product": "Cc1ccc(C2C[C]=CCC2)cc1 + [H]", "bond_dissociation_enthalpy_kcal_per_mol": 109.2}
{"substituent": "cyclopropyl", "molecule": "C1=CCC(C2CC2)CC1", "product": "[C]1=CCCC(C2CC2)C1 + [H]", "bond_dissociation_enthalpy_kcal_per_mol": 109.2}
{"substituent": "cyclobutyl", "molecule": "C1=CCC(C2CCC2)CC1", "product": "[C]1=CCCC(C2CCC2)C1 + [H]", "bond_dissociation_enthalpy_kcal_per_mol": 109.2}
{"substituent": "dimethylphosphino", "molecule": "CP(C)C1CC=CCC1", "product": "CP(C)C1C[C]=CCC1 + [H]", "bond_dissociation_enthalpy_kcal_per_mol": 109.2}
{"substituent": "H", "molecule": "C1=CCCCC1", "product": "[C]1=CCCCC1 + [H]", "bond_dissociation_enthalpy_kcal_per_mol": 109.2}
{"substituent": "hydroxy", "molecule": "OC1CC=CCC1", "product": "OC1C[C]=CCC1 + [H]", "bond_dissociation_enthalpy_kcal_per_mol": 109.3}
{"substituent": "methyl", "molecule": "CC1CC=CCC1", "product": "CC1C[C]=CCC1 + [H]", "bond_dissociation_enthalpy_kcal_per_mol": 109.3}
{"substituent": "benzyl", "molecule": "C1=CCC(Cc2ccccc2)CC1", "product": "[C]1=CCCC(Cc2ccccc2)C1 + [H]", "bond_dissociation_enthalpy_kcal_per_mol": 109.3}
{"substituent": "methoxy", "molecule": "COC1CC=CCC1", "product": "COC1C[C]=CCC1 + [H]", "bond_dissociation_enthalpy_kcal_per_mol": 109.3}
{"substituent": "hydroxymethyl", "molecule": "OCC1CC=CCC1", "product": "OCC1C[C]=CCC1 + [H]", "bond_dissociation_enthalpy_kcal_per_mol": 109.3}
{"substituent": "amino", "molecule": "NC1CC=CCC1", "product": "NC1C[C]=CCC1 + [H]", "bond_dissociation_enthalpy_kcal_per_mol": 109.4}
{"substituent": "2-thienyl", "molecule": "C1=CCC(c2cccs2)CC1", "product": "[C]1=CCCC(c2cccs2)C1 + [H]", "bond_dissociation_enthalpy_kcal_per_mol": 109.4}
{"substituent": "4-chlorophenyl", "molecule": "Clc1ccc(C2CC=CCC2)cc1", "product": "Clc1ccc(C2C[C]=CCC2)cc1 + [H]", "bond_dissociation_enthalpy_kcal_per_mol": 109.4}
{"substituent": "2-oxopropyl", "molecule": "CC(=O)CC1CC=CCC1", "product": "CC(=O)CC1C[C]=CCC1 + [H]", "bond_dissociation_enthalpy_kcal_per_mol": 109.4}
{"substituent": "methylthio", "molecule": "CSC1CC=CCC1", "product": "CSC1C[C]=CCC1 + [H]", "bond_dissociation_enthalpy_kcal_per_mol": 109.4}
{"substituent": "4-pyridyl", "molecule": "C1=CCC(c2ccncc2)CC1", "product": "[C]1=CCCC(c2ccncc2)C1 + [H]", "bond_dissociation_enthalpy_kcal_per_mol": 109.5}
{"substituent": "acetyl", "molecule": "CC(=O)C1CC=CCC1", "product": "CC(=O)C1C[C]=CCC1 + [H]", "bond_dissociation_enthalpy_kcal_per_mol": 109.5}
{"substituent": "4-(trifluoromethyl)phenyl", "molecule": "FC(F)(F)c1ccc(C2CC=CCC2)cc1", "product": "FC(F)(F)c1ccc(C2C[C]=CCC2)cc1 + [H]", "bond_dissociation_enthalpy_kcal_per_mol": 109.5}
{"substituent": "propargyl", "molecule": "C#CCC1CC=CCC1", "product": "C#CCC1C[C]=CCC1 + [H]", "bond_dissociation_enthalpy_kcal_per_mol": 109.5}
{"substituent": "acetamido", "molecule": "CC(=O)NC1CC=CCC1", "product": "CC(=O)NC1C[C]=CCC1 + [H]", "bond_dissociation_enthalpy_kcal_per_mol": 109.6}
{"substituent": "carboxymethyl", "molecule": "O=C(O)CC1CC=CCC1", "product": "O=C(O)CC1C[C]=CCC1 + [H]", "bond_dissociation_enthalpy_kcal_per_mol": 109.6}
{"substituent": "carbamoyl", "molecule": "NC(=O)C1CC=CCC1", "product": "NC(=O)C1C[C]=CCC1 + [H]", "bond_dissociation_enthalpy_kcal_per_mol": 109.6}
{"substituent": "4-nitrophenyl", "molecule": "O=[N+]([O-])c1ccc(C2CC=CCC2)cc1", "product": "O=[N+]([O-])c1ccc(C2C[C]=CCC2)cc1 + [H]", "bond_dissociation_enthalpy_kcal_per_mol": 109.6}
{"substituent": "chloromethyl", "molecule": "ClCC1CC=CCC1", "product": "ClCC1C[C]=CCC1 + [H]", "bond_dissociation_enthalpy_kcal_per_mol": 109.6}
{"substituent": "carboxy", "molecule": "O=C(O)C1CC=CCC1", "product": "O=C(O)C1C[C]=CCC1 + [H]", "bond_dissociation_enthalpy_kcal_per_mol": 109.7}
{"substituent": "methoxycarbonyl", "molecule": "COC(=O)C1CC=CCC1", "product": "COC(=O)C1C[C]=CCC1 + [H]", "bond_dissociation_enthalpy_kcal_per_mol": 109.7}
{"substituent": "bromo", "molecule": "BrC1CC=CCC1", "product": "BrC1C[C]=CCC1 + [H]", "bond_dissociation_enthalpy_kcal_per_mol": 109.7}
{"substituent": "phenoxy", "molecule": "C1=CCC(Oc2ccccc2)CC1", "product": "[C]1=CCCC(Oc2ccccc2)C1 + [H]", "bond_dissociation_enthalpy_kcal_per_mol": 109.8}
{"substituent": "cyanomethyl", "molecule": "N#CCC1CC=CCC1", "product": "N#CCC1C[C]=CCC1 + [H]", "bond_dissociation_enthalpy_kcal_per_mol": 109.9}
{"substituent": "fluoro", "molecule": "FC1CC=CCC1", "product": "FC1C[C]=CCC1 + [H]", "bond_dissociation_enthalpy_kcal_per_mol": 109.9}
{"substituent": "acetoxy", "molecule": "CC(=O)OC1CC=CCC1", "product": "CC(=O)OC1C[C]=CCC1 + [H]", "bond_dissociation_enthalpy_kcal_per_mol": 110.0}
{"substituent": "methylsulfonyl", "molecule": "CS(=O)(=O)C1CC=CCC1", "product": "CS(=O)(=O)C1C[C]=CCC1 + [H]", "bond_dissociation_enthalpy_kcal_per_mol": 110.1}
{"substituent": "cyano", "molecule": "N#CC1CC=CCC1", "product": "N#CC1C[C]=CCC1 + [H]", "bond_dissociation_enthalpy_kcal_per_mol": 110.1}
{"substituent": "trifluoromethyl", "molecule": "FC(F)(F)C1CC=CCC1", "product": "FC(F)(F)C1C[C]=CCC1 + [H]", "bond_dissociation_enthalpy_kcal_per_mol": 110.1}
{"substituent": "nitro", "molecule": "O=[N+]([O-])C1CC=CCC1", "product": "O=[N+]([O-])C1C[C]=CCC1 + [H]", "bond_dissociation_enthalpy_kcal_per_mol": 110.3}

**Deprotonation enthalpy**

{"substituent": "nitro", "molecule": "CC(=O)NN1CCC([N+](=O)[O-])CC1=O", "product": "CC(=O)NN1CCC([N+](=O)[O-])[CH-]C1=O", "deprotonation_enthalpy_kcal_per_mol": 346.6}
{"substituent": "methylsulfonyl", "molecule": "CC(=O)NN1CCC(S(C)(=O)=O)CC1=O", "product": "CC(=O)NN1CCC(S(C)(=O)=O)[CH-]C1=O", "deprotonation_enthalpy_kcal_per_mol": 350.6}
{"substituent": "cyano", "molecule": "CC(=O)NN1CCC(C#N)CC1=O", "product": "CC(=O)NN1CCC(C#N)[CH-]C1=O", "deprotonation_enthalpy_kcal_per_mol": 351.8}
{"substituent": "fluoro", "molecule": "CC(=O)NN1CCC(F)CC1=O", "product": "CC(=O)NN1CCC(F)[CH-]C1=O", "deprotonation_enthalpy_kcal_per_mol": 352.1}
{"substituent": "formyl", "molecule": "CC(=O)NN1CCC(C=O)CC1=O", "product": "CC(=O)NN1CCC(C=O)[CH-]C1=O", "deprotonation_enthalpy_kcal_per_mol": 354.4}
{"substituent": "mercapto", "molecule": "CC(=O)NN1CCC(S)CC1=O", "product": "CC(=O)NN1CCC(S)[CH-]C1=O", "deprotonation_enthalpy_kcal_per_mol": 354.8}
{"substituent": "trifluoromethyl", "molecule": "CC(=O)NN1CCC(C(F)(F)F)CC1=O", "product": "CC(=O)NN1CCC(C(F)(F)F)[CH-]C1=O", "deprotonation_enthalpy_kcal_per_mol": 354.8}
{"substituent": "acetoxy", "molecule": "CC(=O)NN1CCC(OC(C)=O)CC1=O", "product": "CC(=O)NN1CCC(OC(C)=O)[CH-]C1=O", "deprotonation_enthalpy_kcal_per_mol": 354.9}
{"substituent": "hydroxy", "molecule": "CC(=O)NN1CCC(O)CC1=O", "product": "CC(=O)NN1CCC(O)[CH-]C1=O", "deprotonation_enthalpy_kcal_per_mol": 355.5}
{"substituent": "acetamido", "molecule": "CC(=O)NC1CCN(NC(C)=O)C(=O)C1", "product": "CC(=O)NC1[CH-]C(=O)N(NC(C)=O)CC1", "deprotonation_enthalpy_kcal_per_mol": 356.3}
{"substituent": "acetyl", "molecule": "CC(=O)NN1CCC(C(C)=O)CC1=O", "product": "CC(=O)NN1CCC(C(C)=O)[CH-]C1=O", "deprotonation_enthalpy_kcal_per_mol": 356.3}
{"substituent": "methoxy", "molecule": "COC1CCN(NC(C)=O)C(=O)C1", "product": "COC1[CH-]C(=O)N(NC(C)=O)CC1", "deprotonation_enthalpy_kcal_per_mol": 356.9}
{"substituent": "methylthio", "molecule": "CSC1CCN(NC(C)=O)C(=O)C1", "product": "CSC1[CH-]C(=O)N(NC(C)=O)CC1", "deprotonation_enthalpy_kcal_per_mol": 357.5}
{"substituent": "carboxy", "molecule": "CC(=O)NN1CCC(C(=O)O)CC1=O", "product": "CC(=O)NN1CCC(C(=O)O)[CH-]C1=O", "deprotonation_enthalpy_kcal_per_mol": 357.6}
{"substituent": "carbamoyl", "molecule": "CC(=O)NN1CCC(C(N)=O)CC1=O", "product": "CC(=O)NN1CCC(C(N)=O)[CH-]C1=O", "deprotonation_enthalpy_kcal_per_mol": 358.0}
{"substituent": "hydroxymethyl", "molecule": "CC(=O)NN1CCC(CO)CC1=O", "product": "CC(=O)NN1CCC(CO)[CH-]C1=O", "deprotonation_enthalpy_kcal_per_mol": 358.3}
{"substituent": "methoxycarbonyl", "molecule": "COC(=O)C1CCN(NC(C)=O)C(=O)C1", "product": "COC(=O)C1[CH-]C(=O)N(NC(C)=O)CC1", "deprotonation_enthalpy_kcal_per_mol": 358.4}
{"substituent": "phenyl", "molecule": "CC(=O)NN1CCC(c2ccccc2)CC1=O", "product": "CC(=O)NN1CCC(c2ccccc2)[CH-]C1=O", "deprotonation_enthalpy_kcal_per_mol": 358.8}
{"substituent": "dimethylamino", "molecule": "CC(=O)NN1CCC(N(C)C)CC1=O", "product": "CC(=O)NN1CCC(N(C)C)[CH-]C1=O", "deprotonation_enthalpy_kcal_per_mol": 359.4}
{"substituent": "ethynyl", "molecule": "C#CC1CCN(NC(C)=O)C(=O)C1", "product": "C#CC1[CH-]C(=O)N(NC(C)=O)CC1", "deprotonation_enthalpy_kcal_per_mol": 359.6}
{"substituent": "benzyl", "molecule": "CC(=O)NN1CCC(Cc2ccccc2)CC1=O", "product": "CC(=O)NN1CCC(Cc2ccccc2)[CH-]C1=O", "deprotonation_enthalpy_kcal_per_mol": 360.4}
{"substituent": "amino", "molecule": "CC(=O)NN1CCC(N)CC1=O", "product": "CC(=O)NN1CCC(N)[CH-]C1=O", "deprotonation_enthalpy_kcal_per_mol": 360.5}
{"substituent": "aminomethyl", "molecule": "CC(=O)NN1CCC(CN)CC1=O", "product": "CC(=O)NN1CCC(CN)[CH-]C1=O", "deprotonation_enthalpy_kcal_per_mol": 361.4}
{"substituent": "tert-butyl", "molecule": "CC(=O)NN1CCC(C(C)(C)C)CC1=O", "product": "CC(=O)NN1CCC(C(C)(C)C)[CH-]C1=O", "deprotonation_enthalpy_kcal_per_mol": 361.6}
{"substituent": "cyclopropyl", "molecule": "CC(=O)NN1CCC(C2CC2)CC1=O", "product": "CC(=O)NN1CCC(C2CC2)[CH-]C1=O", "deprotonation_enthalpy_kcal_per_mol": 362.3}
{"substituent": "isopropyl", "molecule": "CC(=O)NN1CCC(C(C)C)CC1=O", "product": "CC(=O)NN1CCC(C(C)C)[CH-]C1=O", "deprotonation_enthalpy_kcal_per_mol": 362.3}
{"substituent": "vinyl", "molecule": "C=CC1CCN(NC(C)=O)C(=O)C1", "product": "C=CC1[CH-]C(=O)N(NC(C)=O)CC1", "deprotonation_enthalpy_kcal_per_mol": 362.4}
{"substituent": "ethyl", "molecule": "CCC1CCN(NC(C)=O)C(=O)C1", "product": "CCC1[CH-]C(=O)N(NC(C)=O)CC1", "deprotonation_enthalpy_kcal_per_mol": 362.8}
{"substituent": "methyl", "molecule": "CC(=O)NN1CCC(C)CC1=O", "product": "CC(=O)NN1CCC(C)[CH-]C1=O", "deprotonation_enthalpy_kcal_per_mol": 363.3}
{"substituent": "H", "molecule": "CC(=O)NN1CCCCC1=O", "product": "CC(=O)NN1CCC[CH-]C1=O", "deprotonation_enthalpy_kcal_per_mol": 364.0}

**Proton affinity**

{"substituent": "nitro", "molecule": "C=Cc1nc([N+](=O)[O-])co1", "product": "C=Cc1[nH+]c([N+](=O)[O-])co1", "proton_affinity_kcal_per_mol": 201.9}
{"substituent": "cyano", "molecule": "C=Cc1nc(C#N)co1", "product": "C=Cc1[nH+]c(C#N)co1", "proton_affinity_kcal_per_mol": 202.7}
{"substituent": "trifluoromethyl", "molecule": "C=Cc1nc(C(F)(F)F)co1", "product": "C=Cc1[nH+]c(C(F)(F)F)co1", "proton_affinity_kcal_per_mol": 205.9}
{"substituent": "fluoro", "molecule": "C=Cc1nc(F)co1", "product": "C=Cc1[nH+]c(F)co1", "proton_affinity_kcal_per_mol": 206.1}
{"substituent": "methylsulfonyl", "molecule": "C=Cc1nc(S(C)(=O)=O)co1", "product": "C=Cc1[nH+]c(S(C)(=O)=O)co1", "proton_affinity_kcal_per_mol": 208.7}
{"substituent": "chloro", "molecule": "C=Cc1nc(Cl)co1", "product": "C=Cc1[nH+]c(Cl)co1", "proton_affinity_kcal_per_mol": 210.5}
{"substituent": "bromo", "molecule": "C=Cc1nc(Br)co1", "product": "C=Cc1[nH+]c(Br)co1", "proton_affinity_kcal_per_mol": 211.8}
{"substituent": "formyl", "molecule": "C=Cc1nc(C=O)co1", "product": "C=Cc1[nH+]c(C=O)co1", "proton_affinity_kcal_per_mol": 212.1}
{"substituent": "hydroxy", "molecule": "C=Cc1nc(O)co1", "product": "C=Cc1[nH+]c(O)co1", "proton_affinity_kcal_per_mol": 212.9}
{"substituent": "carbamoyl", "molecule": "C=Cc1nc(C(N)=O)co1", "product": "C=Cc1[nH+]c(C(N)=O)co1", "proton_affinity_kcal_per_mol": 213.6}
{"substituent": "carboxy", "molecule": "C=Cc1nc(C(=O)O)co1", "product": "C=Cc1[nH+]c(C(=O)O)co1", "proton_affinity_kcal_per_mol": 213.6}
{"substituent": "ethynyl", "molecule": "C#Cc1coc(C=C)n1", "product": "C#Cc1coc(C=C)[nH+]1", "proton_affinity_kcal_per_mol": 215.6}
{"substituent": "acetyl", "molecule": "C=Cc1nc(C(C)=O)co1", "product": "C=Cc1[nH+]c(C(C)=O)co1", "proton_affinity_kcal_per_mol": 215.6}
{"substituent": "acetoxy", "molecule": "C=Cc1nc(OC(C)=O)co1", "product": "C=Cc1[nH+]c(OC(C)=O)co1", "proton_affinity_kcal_per_mol": 216.2}
{"substituent": "H", "molecule": "C=Cc1ncco1", "product": "C=Cc1[nH+]cco1", "proton_affinity_kcal_per_mol": 216.9}
{"substituent": "methoxycarbonyl", "molecule": "C=Cc1nc(C(=O)OC)co1", "product": "C=Cc1[nH+]c(C(=O)OC)co1", "proton_affinity_kcal_per_mol": 217.5}
{"substituent": "vinyl", "molecule": "C=Cc1coc(C=C)n1", "product": "C=Cc1coc(C=C)[nH+]1", "proton_affinity_kcal_per_mol": 218.1}
{"substituent": "methylthio", "molecule": "C=Cc1nc(SC)co1", "product": "C=Cc1[nH+]c(SC)co1", "proton_affinity_kcal_per_mol": 218.2}
{"substituent": "amino", "molecule": "C=Cc1nc(N)co1", "product": "C=Cc1[nH+]c(N)co1", "proton_affinity_kcal_per_mol": 218.2}
{"substituent": "methoxy", "molecule": "C=Cc1nc(OC)co1", "product": "C=Cc1[nH+]c(OC)co1", "proton_affinity_kcal_per_mol": 218.3}
{"substituent": "acetamido", "molecule": "C=Cc1nc(NC(C)=O)co1", "product": "C=Cc1[nH+]c(NC(C)=O)co1", "proton_affinity_kcal_per_mol": 219.8}
{"substituent": "methyl", "molecule": "C=Cc1nc(C)co1", "product": "C=Cc1[nH+]c(C)co1", "proton_affinity_kcal_per_mol": 220.0}
{"substituent": "phenyl", "molecule": "C=Cc1nc(-c2ccccc2)co1", "product": "C=Cc1[nH+]c(-c2ccccc2)co1", "proton_affinity_kcal_per_mol": 220.4}
{"substituent": "hydroxymethyl", "molecule": "C=Cc1nc(CO)co1", "product": "C=Cc1[nH+]c(CO)co1", "proton_affinity_kcal_per_mol": 220.5}
{"substituent": "ethyl", "molecule": "C=Cc1nc(CC)co1", "product": "C=Cc1[nH+]c(CC)co1", "proton_affinity_kcal_per_mol": 220.8}
{"substituent": "dimethylamino", "molecule": "C=Cc1nc(N(C)C)co1", "product": "C=Cc1[nH+]c(N(C)C)co1", "proton_affinity_kcal_per_mol": 221.0}
{"substituent": "isopropyl", "molecule": "C=Cc1nc(C(C)C)co1", "product": "C=Cc1[nH+]c(C(C)C)co1", "proton_affinity_kcal_per_mol": 221.6}
{"substituent": "tert-butyl", "molecule": "C=Cc1nc(C(C)(C)C)co1", "product": "C=Cc1[nH+]c(C(C)(C)C)co1", "proton_affinity_kcal_per_mol": 222.2}
{"substituent": "cyclopropyl", "molecule": "C=Cc1nc(C2CC2)co1", "product": "C=Cc1[nH+]c(C2CC2)co1", "proton_affinity_kcal_per_mol": 222.8}
{"substituent": "benzyl", "molecule": "C=Cc1nc(Cc2ccccc2)co1", "product": "C=Cc1[nH+]c(Cc2ccccc2)co1", "proton_affinity_kcal_per_mol": 223.1}
{"substituent": "aminomethyl", "molecule": "C=Cc1nc(CN)co1", "product": "C=Cc1[nH+]c(CN)co1", "proton_affinity_kcal_per_mol": 224.2}